**Enthalpies of homolysis, calculated (gas phase, 298.15 K, machine-learned potential, ±0.02 eV)**

**CCc1cscc1SC**

bond	radicals formed	enthalpy of homolysis (eV)
C-C	[CH3] + [CH2]c1cscc1SC	3.371
C-C	[CH2]C + CSc1[c]csc1	4.603
C-S	CCc1[c]csc1 + C[S]	3.853
C-S	CCc1cscc1[S] + [CH3]	2.787
C-H	[CH2]Cc1cscc1SC + [H]	4.430
C-H	C[CH]c1cscc1SC + [H]	3.780
C-H	CCc1[c]scc1SC + [H]	5.072
C-H	CCc1cs[c]c1SC + [H]	5.126
C-H	[CH2]Sc1cscc1CC + [H]	4.084

**CCc1cscc1[N+](=O)[O-]**

bond	radicals formed	enthalpy of homolysis (eV)
C-C	[CH3] + [CH2]c1cscc1[N+](=O)[O-]	3.437
C-C	[CH2]C + O=[N+]([O-])c1[c]csc1	4.659
C-H	[CH2]Cc1cscc1[N+](=O)[O-] + [H]	4.431
C-H	C[CH]c1cscc1[N+](=O)[O-] + [H]	3.839
C-H	CCc1[c]scc1[N+](=O)[O-] + [H]	5.112
C-H	CCc1cs[c]c1[N+](=O)[O-] + [H]	5.212
C-N	CCc1[c]csc1 + O=[N+][O-]	3.218

**CN(C)c1cscc1-c1ccccc1**

bond	radicals formed	enthalpy of homolysis (eV)
C-N	[CH3] + C[N]c1cscc1-c1ccccc1	2.976
C-N	C[N]C + [c]1cscc1-c1ccccc1	4.171
C-C	CN(C)c1[c]csc1 + [c]1ccccc1	5.183
C-H	[CH2]N(C)c1cscc1-c1ccccc1 + [H]	3.996
C-H	CN(C)c1[c]scc1-c1ccccc1 + [H]	5.098
C-H	CN(C)c1cs[c]c1-c1ccccc1 + [H]	5.087
C-H	CN(C)c1cscc1-c1[c]cccc1 + [H]	4.888
C-H	CN(C)c1cscc1-c1c[c]ccc1 + [H]	4.873
C-H	CN(C)c1cscc1-c1cc[c]cc1 + [H]	4.891

**CN(C)c1cscc1Br**

bond	radicals formed	enthalpy of homolysis (eV)
C-N	[CH3] + C[N]c1cscc1Br	2.978
C-N	C[N]C + Brc1[c]csc1	4.234
C-Br	CN(C)c1[c]csc1 + [Br]	3.548
C-H	[CH2]N(C)c1cscc1Br + [H]	4.014
C-H	CN(C)c1[c]scc1Br + [H]	5.100
C-H	CN(C)c1cs[c]c1Br + [H]	5.146

**CN(C)c1cscc1C#N**

bond	radicals formed	enthalpy of homolysis (eV)
C-N	[CH3] + C[N]c1cscc1C#N	3.059
C-N	C[N]C + N#Cc1[c]csc1	4.297
C-C	CN(C)c1[c]csc1 + [C]#N	5.884
C-H	[CH2]N(C)c1cscc1C#N + [H]	4.021
C-H	CN(C)c1[c]scc1C#N + [H]	5.010
C-H	CN(C)c1cs[c]c1C#N + [H]	5.153

**CN(C)c1cscc1C(C)(C)C**

bond	radicals formed	enthalpy of homolysis (eV)
C-N	[CH3] + C[N]c1cscc1C(C)(C)C	2.803
C-N	C[N]C + CC(C)(C)c1[c]csc1	4.011
C-C	CN(C)c1[c]csc1 + C[C](C)C	4.253
C-C	C[C](C)c1cscc1N(C)C + [CH3]	3.278
C-H	[CH2]N(C)c1cscc1C(C)(C)C + [H]	4.012
C-H	CN(C)c1[c]scc1C(C)(C)C + [H]	5.078
C-H	CN(C)c1cs[c]c1C(C)(C)C + [H]	5.052
C-H	[CH2]C(C)(C)c1cscc1N(C)C + [H]	4.421

**CN(C)c1cscc1C(F)(F)F**

bond	radicals formed	enthalpy of homolysis (eV)
C-N	[CH3] + C[N]c1cscc1C(F)(F)F	2.953
C-N	C[N]C + FC(F)(F)c1[c]csc1	4.155
C-C	CN(C)c1[c]csc1 + F[C](F)F	4.761
C-F	CN(C)c1cscc1[C](F)F + [F]	5.189
C-H	[CH2]N(C)c1cscc1C(F)(F)F + [H]	4.007
C-H	CN(C)c1[c]scc1C(F)(F)F + [H]	5.116
C-H	CN(C)c1cs[c]c1C(F)(F)F + [H]	5.139

**CN(C)c1cscc1C=O**

bond	radicals formed	enthalpy of homolysis (eV)
C-N	[CH3] + C[N]c1cscc1C=O	2.949
C-N	C[N]C + O=Cc1[c]csc1	4.185
C-C	CN(C)c1[c]csc1 + [CH]=O	4.307
C-H	[CH2]N(C)c1cscc1C=O + [H]	3.998
C-H	CN(C)c1[c]scc1C=O + [H]	5.105
C-H	CN(C)c1cs[c]c1C=O + [H]	5.109
C-H	CN(C)c1cscc1[C]=O + [H]	3.895